# Deprotonation enthalpies (computed, gas phase, 298.15 K, ±2 kJ/mol)

## C=CCCC(=O)SCCl

ion formed: atom, deprotonation enthalpy (kJ/mol)
- C=CC[CH-]C(=O)SCCl: C, 1458

## CC(=O)OC(O)C(O)CCC#N

- CC(=O)OC(O)C([O-])CCC#N: O, 1454
- [CH2-]C(=O)OC(O)C(O)CCC#N: C, 1473
- CC(=O)OC(O)C(O)C[CH-]C#N: C, 1510

## CC(C)(C)c1nc(S)cc(CN)n1

- CC(C)(C)c1nc([S-])cc(CN)n1: S, 1380
- CC(C)(C)c1nc(S)cc(C[NH-])n1: N, 1597

## O=[N+]([O-])C1CCO1

- O=[N+]([O-])[C-]1CCO1: C, 1512

## C=CBCS(C)=O

- C=CB[CH-]S(C)=O: C, 1412